**Computed isomers (isolated molecules, 298.15 K)**

C16H24FN3O3 (±0.3 kcal/mol):

isomer: enthalpy above the lowest of these (kcal/mol)
C=C[C@H]1CCNC[C@]1(/C=N\[C@@]1(F)CCO[C@H](C=O)C1)NC(C)=O: 7.9
C=C[C@H]1CCNC[C@@]1(/C=N/[C@]1(F)CCO[C@@H](C=O)C1)NC(C)=O: 2.4
C=C[C@H]1CCNC[C@]1(/C=N/[C@]1(F)CCO[C@@H](C=O)C1)NC(C)=O: 1.2
C=C[C@H]1CCNC[C@]1(/C=N/[C@@]1(F)CCO[C@H](C=O)C1)NC(C)=O: 0.0

C9H15ClO (±0.2 kcal/mol):

C=C[C@H](Cl)O/C=C\C(C)(C)C: 0.9
C=C[C@H](Cl)O/C=C/C(C)(C)C: 0.0

C18H14N2O2 (±0.9 kcal/mol):

COC(=O)c1ccc(/C=C/c2cnc3ccccc3n2)cc1: 5.0
O=C(Oc1ccc2ccncc2c1)[C@H]1CNc2ccccc21: 0.0

C6H11NOS (±0.19 kcal/mol):

CC(C)CC(=O)/N=C\S: 0.4
CC(C)CC(=O)/N=C/S: 0.0

C13H18F6O (±0.3 kcal/mol):

FC(F)(F)O[C@H]1CCCC[C@H]2CCCC[C@]21C(F)(F)F: 3.0
FC(F)(F)O[C@H]1CCCC[C@H]2CCCC[C@@]21C(F)(F)F: 1.4
FC(F)(F)O[C@H]1CCCC[C@@H]2CCCC[C@]21C(F)(F)F: 0.8
FC(F)(F)O[C@H]1CCCC[C@@H]2CCCC[C@@]21C(F)(F)F: 0.0

C5H3N3O4 (±0.2 kcal/mol):

N#C[C@H]1C(=O)NC(=O)[C@H]1[N+](=O)[O-]: 1.8
N#C[C@H]1C(=O)NC(=O)[C@@H]1[N+](=O)[O-]: 0.0

C15H26N2O3 (±0.3 kcal/mol):

O=C(N[C@H]1CCCOC1)N[C@]12CCCC[C@H](CO)[C@@H]1C2: 15.6
O=C(N[C@H]1CCCOC1)N[C@]12CCCC[C@@H](CO)[C@@H]1C2: 13.3
O=C(N[C@H]1CCCOC1)N[C@]12CCCC[C@@H](CO)[C@H]1C2: 4.1
O=C(N[C@H]1CCCOC1)N[C@]12CCCC[C@H](CO)[C@H]1C2: 0.0

C8H16N2 (±0.5 kcal/mol):

C#CCC[C@H](CN)N(C)C: 51.1
CC#CC[C@H](CN)N(C)C: 46.5
C=CC1CCN(CN)CC1: 14.7
N[C@H]1CCC[C@@H](C2CC2)N1: 14.3
C=C[C@H]1CCC[C@@H](CN)N1: 10.0
CC(C)[C@H](CN)CCC#N: 0.0